Calculated electron affinities of radicals (gas phase, 298.15 K, ±2 kJ/mol)

radical: anion | electron affinity (kJ/mol)
- CCN([O])C1CCCC(B(O)O)C1(Br)C(C)(C)C: CCN([O-])C1CCCC(B(O)O)C1(Br)C(C)(C)C | 128.8
- CC=C[CH]C(=O)OC: CC=C[CH-]C(=O)OC | 150.0
- CC(=O)C1CC([NH])CCC1=O: CC(=O)C1CC([NH-])CCC1=O | 152.3
- CC(=O)C1CC(N)C[CH]C1=O: CC(=O)C1CC(N)C[CH-]C1=O | 198.7
- [CH2]C(=O)C1CC(N)CCC1=O: [CH2-]C(=O)C1CC(N)CCC1=O | 220.9
- COC[CH]C(=O)C=CBr: COC[CH-]C(=O)C=CBr | 241.9
- CC(=O)[C]1CC(N)CCC1=O: CC(=O)[C-]1CC(N)CCC1=O | 258.9
- CCN(O)C1CCCC(B([O])O)C1(Br)C(C)(C)C: CCN(O)C1CCCC(B([O-])O)C1(Br)C(C)(C)C | 345.0
- [O]B(O)CBc1ccc([N+](=O)[O-])cc1: O=[N+]([O-])c1ccc(BCB([O-])O)cc1 | 354.9